Conformers (calculated, gas phase, atoms numbered as in the SMILES, hydrogens last, machine-learned potential, ±0.004 eV)

CN(C)c1ccc(C2CC2)nc1

{"conformer": "1", "shape": "C1-N2-C4-C5 -164°; C6-C7-C8-C9 34°", "delta_e_ev": 0.000}
{"conformer": "2", "shape": "C1-N2-C4-C5 18°; C6-C7-C8-C9 -31°", "delta_e_ev": 0.056}
{"conformer": "3", "shape": "C1-N2-C4-C5 21°; C6-C7-C8-C9 -134°", "delta_e_ev": 0.064}

CN(C)c1ccc(C=O)cn1

{"conformer": "1", "shape": "C1-N2-C4-C5 -11°; C6-C7-C8-O9 0°", "delta_e_ev": 0.000}
{"conformer": "2", "shape": "C1-N2-C4-C5 169°; C6-C7-C8-O9 -179°", "delta_e_ev": 0.041}

CN(C)c1ccc(Cc2ccccc2)cn1

{"conformer": "1", "shape": "C1-N2-C4-C5 -16°; C6-C7-C8-C9 53°; C7-C8-C9-C10 -124°", "delta_e_ev": 0.000}
{"conformer": "2", "shape": "C1-N2-C4-C5 164°; C6-C7-C8-C9 61°; C7-C8-C9-C10 58°", "delta_e_ev": 0.001}
{"conformer": "3", "shape": "C1-N2-C4-C5 -16°; C6-C7-C8-C9 64°; C7-C8-C9-C10 48°", "delta_e_ev": 0.001}
{"conformer": "4", "shape": "C1-N2-C4-C5 -16°; C6-C7-C8-C9 61°; C7-C8-C9-C10 -115°", "delta_e_ev": 0.002}
{"conformer": "5", "shape": "C1-N2-C4-C5 164°; C6-C7-C8-C9 54°; C7-C8-C9-C10 -126°", "delta_e_ev": 0.002}

CN(C)c1ccc(Cc2ccccc2)nc1

{"conformer": "1", "shape": "C1-N2-C4-C5 164°; C6-C7-C8-C9 -79°; C7-C8-C9-C10 118°", "delta_e_ev": 0.000}
{"conformer": "2", "shape": "C1-N2-C4-C5 21°; C6-C7-C8-C9 -95°; C7-C8-C9-C10 101°", "delta_e_ev": 0.004}
{"conformer": "3", "shape": "C1-N2-C4-C5 -164°; C6-C7-C8-C9 64°; C7-C8-C9-C10 -115°", "delta_e_ev": 0.005}
{"conformer": "4", "shape": "C1-N2-C4-C5 -21°; C6-C7-C8-C9 -63°; C7-C8-C9-C10 117°", "delta_e_ev": 0.007}
{"conformer": "5", "shape": "C1-N2-C4-C5 177°; C6-C7-C8-C9 53°; C7-C8-C9-C10 -119°", "delta_e_ev": 0.018}